## Calculated reaction energies (isolated molecules, 298.15 K, ±0.019 to 0.04 eV)

{"reaction": "C[Si](C)(C)c1cc(CC(=O)O)n[nH]1 + chlorine, ClCl → C[Si](C)(C)c1cc(C(Cl)C(=O)O)n[nH]1 + hydrogen chloride, Cl", "type": "chlorination of a saturated carbon", "reaction_enthalpy_ev": -1.048, "delta_g_ev": -1.019}
{"reaction": "CC1CCC(c2ccccc2)C(C(C)C)C1 + nitric acid, O[N+](=O)[O-] → CC1CCC(c2ccccc2[N+](=O)[O-])C(C(C)C)C1 + water, O", "type": "nitration of the aromatic ring with nitric acid", "reaction_enthalpy_ev": -1.223, "delta_g_ev": -1.145}
{"reaction": "CC(=O)Cc1cc(=O)c2ccccc2o1 + nitric acid, O[N+](=O)[O-] → CC(=O)Cc1cc(=O)c2c([N+](=O)[O-])cccc2o1 + water, O", "type": "nitration of the aromatic ring with nitric acid", "reaction_enthalpy_ev": -0.906, "delta_g_ev": -0.842}
{"reaction": "hydroxycyclopentane, OC1CCCC1 → C1=CCCC1 + water, O", "type": "loss of water", "reaction_enthalpy_ev": 0.374, "delta_g_ev": -0.095}
{"reaction": "CC(=O)c1sncc1N + hydrogen cyanide, C#N → CC(O)(C#N)c1sncc1N", "type": "addition of hydrogen cyanide to the carbonyl group", "reaction_enthalpy_ev": -0.151, "delta_g_ev": 0.363}
{"reaction": "Nc1nc(C=O)c(F)o1 + hydroxylamine, NO → Nc1nc(C=NO)c(F)o1 + water, O", "type": "oxime formation", "reaction_enthalpy_ev": -0.553, "delta_g_ev": -0.508}